Calculated positions (Å) and forces (eV/Å, ±0.009), one bond to hydrogen stretched or pressed. Atoms in the order of the SMILES, hydrogens last

| molecule | bond | relaxed length (Å) | length (Å) | force on H, away from its neighbour (eV/Å) | energy above the relaxed shape (eV) |
| --- | --- | --- | --- | --- | --- |
| C=C/C=C/C=C/C=C\[SiH3] | C4–H14 | 1.085 | 1.303 | -4.074 | 0.543 |
| FC(F)(F)/C=C\c1cccc(Cl)c1 | C10–H18 | 1.080 | 1.189 | -2.843 | 0.172 |
| CC(=O)Cc1cccnc1O | C6–H17 | 1.082 | 1.299 | -4.179 | 0.554 |

# C=C/C=C/C=C/C=C\[SiH3]

atom x y z Fx Fy Fz
C1 2.452 4.334 0.582 0.017 -0.012 0.016
C2 1.490 3.483 0.201 0.050 0.032 0.017
C3 1.515 2.065 0.487 -0.250 0.156 -0.165
C4 0.545 1.210 0.101 -2.761 1.226 -1.813
C5 0.570 -0.203 0.381 -0.208 0.059 -0.116
C6 -0.394 -1.064 -0.006 -0.006 -0.062 0.000
C7 -0.346 -2.480 0.281 0.013 0.016 0.014
C8 -1.270 -3.388 -0.099 0.018 -0.037 0.011
Si9 -2.820 -3.052 -1.065 -0.024 0.004 -0.020
H10 2.400 5.386 0.348 -0.004 0.002 -0.001
H11 3.313 3.988 1.139 -0.001 0.007 -0.004
H12 0.638 3.854 -0.356 -0.015 -0.022 -0.003
H13 2.366 1.685 1.044 -0.026 -0.040 -0.010
H14 -0.476 1.668 -0.566 3.194 -1.427 2.087
H15 1.422 -0.584 0.938 -0.004 0.052 -0.015
H16 -1.244 -0.682 -0.561 0.005 0.022 0.001
H17 0.520 -2.811 0.848 -0.003 -0.006 -0.004
H18 -1.080 -4.419 0.188 -0.003 0.026 -0.004
H19 -3.798 -4.120 -0.779 0.005 0.005 0.001
H20 -3.414 -1.751 -0.700 0.002 0.000 -0.002
H21 -2.556 -3.042 -2.519 0.001 -0.002 0.009

# FC(F)(F)/C=C\c1cccc(Cl)c1

atom x y z Fx Fy Fz
F1 -1.734 -0.885 -1.640 -0.002 0.001 0.001
C2 -1.143 -0.139 -2.574 -0.001 0.002 0.017
F3 -0.179 -0.896 -3.129 -0.003 0.000 -0.005
F4 -2.050 0.089 -3.531 0.002 -0.007 -0.011
C5 -0.618 1.162 -2.057 0.014 -0.011 0.023
C6 -0.065 1.398 -0.863 -0.007 0.000 0.003
C7 0.237 0.469 0.237 -0.006 0.009 0.005
C8 0.676 -0.842 0.037 -0.009 0.042 0.004
C9 0.959 -1.656 1.124 0.038 -0.138 0.040
C10 0.812 -1.187 2.424 0.535 -1.532 2.084
C11 0.392 0.122 2.617 0.014 -0.053 0.109
Cl12 0.216 0.733 4.227 -0.002 0.011 -0.004
C13 0.117 0.953 1.543 -0.011 -0.005 -0.026
H14 -0.745 1.977 -2.753 -0.003 0.020 -0.017
H15 0.187 2.433 -0.660 0.001 -0.011 -0.005
H16 0.813 -1.219 -0.965 0.003 -0.007 0.008
H17 1.301 -2.668 0.960 -0.006 0.026 0.002
H18 1.049 -1.879 3.361 -0.569 1.662 -2.235
H19 -0.204 1.970 1.721 0.012 -0.010 0.006

# CC(=O)Cc1cccnc1O

atom x y z Fx Fy Fz
C1 0.072 -0.589 2.607 0.003 0.025 0.003
C2 0.778 0.548 1.920 -0.008 0.032 0.029
O3 0.815 1.667 2.382 0.001 -0.031 -0.013
C4 1.434 0.237 0.583 0.024 -0.031 -0.008
C5 0.391 0.215 -0.503 0.122 0.221 0.098
C6 -0.087 1.381 -1.081 1.337 3.281 1.115
C7 -1.063 1.321 -2.073 0.054 0.204 0.042
C8 -1.530 0.076 -2.455 0.047 -0.034 0.056
N9 -1.091 -1.067 -1.911 -0.029 -0.003 -0.026
C10 -0.171 -0.981 -0.969 -0.017 -0.003 -0.027
O11 0.254 -2.144 -0.420 0.003 0.003 -0.007
H12 -0.589 -1.102 1.910 -0.006 -0.008 0.001
H13 0.813 -1.319 2.934 -0.005 -0.003 0.002
H14 -0.484 -0.218 3.463 0.006 -0.007 -0.007
H15 1.938 -0.727 0.628 -0.006 0.007 0.007
H16 2.160 1.022 0.382 -0.011 -0.002 -0.007
H17 0.386 2.523 -0.683 -1.511 -3.688 -1.257
H18 -1.446 2.216 -2.538 -0.012 0.006 -0.012
H19 -2.283 -0.026 -3.225 0.005 0.012 0.001
H20 -0.222 -2.841 -0.886 0.003 0.021 0.008